Calculated acidities (gas phase, 298.15 K, machine-learned potential, ±0.02 eV):

CC(=O)C[Si](C)(C)C1(C)CCCCS1:

ion formed                         atom  deprotonation enthalpy (eV)
CC(=O)[CH-][Si](C)(C)C1(C)CCCCS1   C     15.289
[CH2-]C(=O)C[Si](C)(C)C1(C)CCCCS1  C     15.771

Nc1ncc([N+](=O)[O-])cn1:

ion formed                   atom  deprotonation enthalpy (eV)
[NH-]c1ncc([N+](=O)[O-])cn1  N     14.715